**Calculated geometry (isolated molecules, Å, at the energy minimum)**

C=C(CO/C=C/OC(C)=O)C(N)=O, C8H11NO4:

Rotational constants (GHz): 2.303, 0.265, 0.253

24
C8H11NO4
C -1.78 -3.40 -0.09
C -0.84 -2.68 0.53
C -0.62 -1.24 0.20
O 0.70 -1.06 -0.31
C 1.03 0.22 -0.65
C 0.24 1.28 -0.53
O 0.77 2.50 -0.93
C -0.06 3.58 -0.83
C 0.64 4.82 -1.29
O -1.19 3.51 -0.43
C -0.04 -3.35 1.61
N 1.06 -2.66 2.03
O -0.37 -4.41 2.10
H -2.39 -2.97 -0.87
H -1.94 -4.43 0.21
H -0.74 -0.62 1.09
H -1.34 -0.91 -0.55
H 2.03 0.29 -1.04
H -0.77 1.31 -0.16
H 1.53 4.98 -0.67
H 0.97 4.70 -2.31
H -0.03 5.66 -1.20
H 1.67 -3.14 2.67
H 1.47 -1.97 1.42

Nc1ccc(/C=C/C=C/Cl)cc1, C10H10ClN:

Rotational constants (GHz): 4.482, 0.217, 0.207

22
C10H10ClN
N -2.68 -0.81 3.36
C -1.87 -0.42 2.29
C -1.62 0.92 2.04
C -0.76 1.30 1.02
C -0.12 0.35 0.21
C 0.77 0.81 -0.85
C 1.46 0.04 -1.72
C 2.31 0.60 -2.75
C 2.99 -0.16 -3.61
Cl 3.98 0.50 -4.85
C -0.38 -1.00 0.48
C -1.23 -1.38 1.50
H -3.10 -1.72 3.25
H -3.36 -0.12 3.64
H -2.10 1.68 2.65
H -0.58 2.35 0.83
H 0.86 1.88 -0.95
H 1.40 -1.04 -1.66
H 2.38 1.68 -2.82
H 2.96 -1.24 -3.61
H 0.09 -1.77 -0.12
H -1.41 -2.43 1.68

Nc1ccc(/C=C/C=C\Cl)cc1, C10H10ClN:

Rotational constants (GHz): 2.555, 0.272, 0.246

22
C10H10ClN
N -3.20 0.94 2.79
C -2.17 0.51 1.96
C -1.39 -0.60 2.30
C -0.33 -0.99 1.50
C 0.01 -0.29 0.34
C 1.14 -0.73 -0.46
C 1.60 -0.18 -1.60
C 2.75 -0.70 -2.31
C 3.27 -0.22 -3.44
Cl 2.63 1.15 -4.28
C -0.78 0.83 0.00
C -1.84 1.22 0.80
H -3.90 1.49 2.33
H -3.60 0.23 3.37
H -1.62 -1.16 3.20
H 0.26 -1.85 1.78
H 1.66 -1.61 -0.08
H 1.12 0.70 -2.02
H 3.24 -1.57 -1.88
H 4.13 -0.65 -3.93
H -0.56 1.40 -0.89
H -2.43 2.08 0.52

Nc1ccc(/C=C\C=C\Cl)cc1, C10H10ClN:

Rotational constants (GHz): 1.636, 0.326, 0.281

22
C10H10ClN
N -2.86 2.81 0.10
C -1.78 1.95 -0.15
C -1.37 1.69 -1.46
C -0.27 0.89 -1.70
C 0.46 0.32 -0.65
C 1.62 -0.53 -0.96
C 2.03 -1.63 -0.30
C 1.33 -2.29 0.79
C 1.87 -3.32 1.45
Cl 1.04 -4.14 2.71
C 0.06 0.61 0.66
C -1.04 1.42 0.91
H -3.31 2.66 0.99
H -3.53 2.86 -0.65
H -1.93 2.11 -2.28
H 0.03 0.70 -2.72
H 2.21 -0.22 -1.82
H 2.94 -2.12 -0.64
H 0.33 -1.96 1.04
H 2.85 -3.71 1.25
H 0.64 0.24 1.49
H -1.32 1.65 1.93

ClCPCCl, C2H5Cl2P:

Rotational constants (GHz): 3.451, 1.424, 1.158

10
C2H5Cl2P
Cl -0.25 -1.54 1.85
C 0.12 0.15 1.40
P -0.96 0.64 -0.01
C -0.20 -0.36 -1.35
Cl 1.57 -0.21 -1.54
H -0.09 0.78 2.26
H 1.18 0.19 1.15
H -0.28 1.84 -0.30
H -0.42 -1.41 -1.16
H -0.65 -0.08 -2.30